Bonds broken and formed, computed (isolated molecules, 298.15 K, bond dissociation enthalpies in kcal/mol, machine-learned potential, ±0.6 kcal/mol)

NCc1ccc2nc(C(=O)O)[nH]c2c1 + hydrogen chloride (Cl) → NCCl + O=C(O)c1nc2ccccc2[nH]1
Broken: C-C in NCc1ccc2nc(C(=O)O)[nH]c2c1 96.3, Cl-H in hydrogen chloride (Cl) 103.0
Formed: C-Cl in NCCl 81.9, C-H in O=C(O)c1nc2ccccc2[nH]1 113.3
ΔH = 199.3 - 195.2 = 4.1 kcal/mol